# Computed isomers (isolated molecules, 298.15 K)

## C5H7BO4 (±0.8 kJ/mol)

isomer                 ΔH relative to the lowest isomer listed (kJ/mol)
C=C(/C=C/B(O)O)C(=O)O  0
C=C(/C=C\B(O)O)C(=O)O  11

## C7H10BNO3 (±2 kJ/mol)

isomer                    ΔH relative to the lowest isomer listed (kJ/mol)
CC(=O)Cc1ccc(B(O)O)[nH]1  96
NC(=O)/C=C/C=C/C=C/B(O)O  176
OB(O)COCc1ccncc1          182
OCCc1ncccc1B(O)O          109
NCc1ccc(OB(O)O)cc1        18
OB(O)c1cc(C2CCC2)no1      302
OC[C@@H](B(O)O)c1ccccn1   116
C=C(CC#N)CO/C=C\B(O)O     267
CCOc1ccncc1B(O)O          128
Cc1ccc(B(O)O)c(NO)c1      238
Nc1ccc(COB(O)O)cc1        0

## C13H15NO (±3 kJ/mol)

isomer                        ΔH relative to the lowest isomer listed (kJ/mol)
CC(C)c1ccc2cc(CO)cnc2c1       0
CC(=O)c1cccc(C#N)c1C(C)(C)C   53
C#CCC(=O)N(C)CCc1ccccc1       165
C=C/C=C(\CN)C(=O)c1ccc(C)cc1  110
C=CC(=C)c1ccc(/C=C/C)c(OC)n1  173
CC(C)(C)c1coc(-c2ccccc2)n1    1
Cc1ccc(-c2cc(C(C)C)no2)cc1    102
C#CCCN(C=O)Cc1ccc(C)cc1       162

## C6H12NO2P (±0.8 kJ/mol)

isomer                       ΔH relative to the lowest isomer listed (kJ/mol)
CP(C)[C@@H]1C(=O)OC[C@@H]1N  1
CP(C)[C@@H]1C(=O)OC[C@H]1N   0

## C10H11NO (±2 kJ/mol)

isomer                     ΔH relative to the lowest isomer listed (kJ/mol)
COc1ccc([C@@H](C)C#N)cc1   34
Cc1ccc([C@@H](C#N)CO)cc1   1
C[C@@H](CO)c1ccc(C#N)cc1   0
C=C(C)[C@@H](C#N)Cc1ccco1  107
COc1ccc(CCC#N)cc1          34

## C10H15BO5 (±3 kJ/mol)

isomer                               ΔH relative to the lowest isomer listed (kJ/mol)
COC(COc1ccccc1)(OC)B(O)O             80
COc1ccc(C[C@@](O)(OC)B(O)O)cc1       29
COc1ccc(C[C@@H](O)[C@H](O)B(O)O)cc1  0
COc1ccc(COCOCB(O)O)cc1               72